Reaction thermochemistry, calculated (gas phase, 298.15 K, ±0.03 eV)

reaction	reaction enthalpy (eV)	Gibbs energy of reaction (eV)
CC1CC(CN)C(=O)O1 + ClCl = CC1OC(=O)C(CN)C1Cl + Cl	-1.236	-1.205
CC1CC(CN)C(=O)O1 + ClCl = CC1CC(Cl)(CN)C(=O)O1 + Cl	-1.280	-1.245
CC1CC(Cl)OC1=O = CC1C=COC1=O + Cl	0.701	0.232
CC1CC(Cl)OC1=O + ClCl = O=C1OC(Cl)CC1CCl + Cl	-1.176	-1.151